## Conformers, calculated (gas phase, atoms numbered as in the SMILES, hydrogens last, ±0.4 kJ/mol)

### ClC/C=C\OCCc1ccccc1

conformer: shape | relative energy (kJ/mol)
1: Cl1-C2-C3-C4 -124°; C3-C4-O5-C6 155°; C4-O5-C6-C7 -74°; O5-C6-C7-C8 -59°; C6-C7-C8-C9 89° | 0.0
2: Cl1-C2-C3-C4 -105°; C3-C4-O5-C6 168°; C4-O5-C6-C7 -94°; O5-C6-C7-C8 65°; C6-C7-C8-C9 -91° | 1.6
3: Cl1-C2-C3-C4 -113°; C3-C4-O5-C6 160°; C4-O5-C6-C7 -77°; O5-C6-C7-C8 -178°; C6-C7-C8-C9 -93° | 5.9
4: Cl1-C2-C3-C4 112°; C3-C4-O5-C6 -157°; C4-O5-C6-C7 77°; O5-C6-C7-C8 179°; C6-C7-C8-C9 -83° | 5.9
5: Cl1-C2-C3-C4 116°; C3-C4-O5-C6 -166°; C4-O5-C6-C7 -176°; O5-C6-C7-C8 -179°; C6-C7-C8-C9 86° | 6.4

### ClC/C=C/OCCl

1: Cl1-C2-C3-C4 -113°; C3-C4-O5-C6 -6°; C4-O5-C6-Cl7 77° | 0.0
2: Cl1-C2-C3-C4 -113°; C3-C4-O5-C6 173°; C4-O5-C6-Cl7 -73° | 3.6
3: Cl1-C2-C3-C4 -115°; C3-C4-O5-C6 166°; C4-O5-C6-Cl7 70° | 5.2
4: Cl1-C2-C3-C4 2°; C3-C4-O5-C6 7°; C4-O5-C6-Cl7 -77° | 6.0
5: Cl1-C2-C3-C4 0°; C3-C4-O5-C6 167°; C4-O5-C6-Cl7 -74° | 7.8